Calculated positions (Å), relaxed molecules. Atoms in the order of the SMILES, hydrogens last

33
C14H16O3
C 3.978 -2.458 -2.422
C 2.710 -2.057 -2.451
C 1.865 -1.898 -1.225
O 0.683 -2.639 -1.455
C -0.244 -2.662 -0.367
C -1.311 -1.627 -0.513
C -1.546 -0.723 0.433
O -2.595 0.148 0.339
C -2.473 1.351 0.991
C -1.243 1.932 1.278
C -1.218 3.164 1.928
C -2.396 3.811 2.275
C -3.619 3.220 1.965
C -3.662 1.991 1.324
C 1.606 -0.433 -0.964
C 2.615 0.366 -0.278
O 1.426 -0.048 0.406
H 4.563 -2.540 -3.326
H 4.463 -2.719 -1.490
H 2.226 -1.814 -3.389
H 2.398 -2.294 -0.350
H -0.680 -3.660 -0.389
H 0.281 -2.538 0.585
H -1.915 -1.643 -1.410
H -0.954 -0.651 1.337
H -0.321 1.441 0.994
H -0.264 3.618 2.157
H -2.367 4.766 2.778
H -4.543 3.715 2.229
H -4.600 1.512 1.081
H 0.927 0.055 -1.654
H 3.525 -0.114 0.060
H 2.680 1.428 -0.476

Bonds of each atom but hydrogen, with their lengths:
C1: C2 1.330, H18 1.080, H19 1.083
C2: C1 1.330, C3 1.497, H20 1.083
C3: C2 1.497, O4 1.414, C15 1.510, H21 1.098
O4: C3 1.414, C5 1.430
C5: O4 1.430, C6 1.494, H22 1.089, H23 1.094
C6: C5 1.494, C7 1.329, H24 1.082
C7: C6 1.329, O8 1.367, H25 1.083
O8: C7 1.367, C9 1.374
C9: O8 1.374, C10 1.390, C14 1.391
C10: C9 1.390, C11 1.393, H26 1.083
C11: C10 1.393, C12 1.388, H27 1.081
C12: C11 1.388, C13 1.393, H28 1.080
C13: C12 1.393, C14 1.387, H29 1.081
C14: C9 1.391, C13 1.387, H30 1.081
C15: C3 1.510, C16 1.458, O17 1.434, H31 1.084
C16: C15 1.458, O17 1.433, H32 1.083, H33 1.082
O17: C15 1.434, C16 1.433

Double bonds: C1=C2, C6=C7
Aromatic bonds: C9:C10, C9:C14, C10:C11, C11:C12, C12:C13, C13:C14

SMILES: C=C[C@H](OC/C=C/Oc1ccccc1)[C@@H]1CO1


16
C4H6N2O4
C -1.998 0.781 1.291
O -0.729 0.317 0.803
C -0.804 -0.634 -0.127
O -1.819 -1.142 -0.523
C 0.566 -1.036 -0.620
N 0.720 -2.054 -1.359
C 1.758 -0.238 -0.190
N 1.639 1.191 -0.623
O 0.838 1.446 -1.508
O 2.373 1.991 -0.073
H -2.575 1.199 0.472
H -1.765 1.540 2.028
H -2.546 -0.044 1.740
H -0.195 -2.477 -1.530
H 1.888 -0.213 0.887
H 2.651 -0.627 -0.670

Bonds of each atom but hydrogen, with their lengths:
C1: O2 1.437, H11 1.086, H12 1.083, H13 1.087
O2: C1 1.437, C3 1.332
C3: O2 1.332, O4 1.202, C5 1.510
O4: C3 1.202
C5: C3 1.510, N6 1.267, C7 1.498
N6: C5 1.267, H14 1.022
C7: C5 1.498, N8 1.498, H15 1.085, H16 1.086
N8: C7 1.498, O9 1.221, O10 1.217
O9: N8 1.221
O10: N8 1.217

Double bonds: C3=O4, C5=N6, N8=O9

SMILES: COC(=O)C(=N)C[N+](=O)[O-]


32
C13H14ClNO3
C -1.543 2.216 0.756
C -0.625 1.791 -0.112
C 0.140 0.506 0.043
O 1.538 0.746 -0.031
C 2.056 1.369 1.139
C 2.194 0.374 2.251
C 1.526 0.358 3.407
C 0.501 1.347 3.839
Cl -1.063 0.506 4.128
C -0.226 -0.460 -1.058
C -1.451 -1.124 -0.994
C -1.837 -1.999 -1.997
C -0.977 -2.192 -3.068
N -1.376 -3.115 -4.137
O -0.610 -3.258 -5.079
O -2.451 -3.686 -4.022
C 0.243 -1.546 -3.163
C 0.618 -0.674 -2.146
H -1.784 1.646 1.644
H -2.086 3.136 0.590
H -0.391 2.362 -1.003
H -0.113 0.049 1.006
H 3.037 1.745 0.853
H 1.437 2.223 1.419
H 2.898 -0.427 2.059
H 1.715 -0.443 4.111
H 0.304 2.115 3.098
H 0.761 1.814 4.785
H -2.108 -0.955 -0.150
H -2.777 -2.527 -1.963
H 0.879 -1.729 -4.014
H 1.569 -0.167 -2.188

Bonds of each atom but hydrogen, with their lengths:
C1: C2 1.333, H19 1.082, H20 1.081
C2: C1 1.333, C3 1.503, H21 1.084
C3: C2 1.503, O4 1.420, C10 1.510, H22 1.096
O4: C3 1.420, C5 1.423
C5: O4 1.423, C6 1.499, H23 1.089, H24 1.091
C6: C5 1.499, C7 1.335, H25 1.084
C7: C6 1.335, C8 1.488, H26 1.083
C8: C7 1.488, Cl9 1.799, H27 1.085, H28 1.087
Cl9: C8 1.799
C10: C3 1.510, C11 1.395, C18 1.394
C11: C10 1.395, C12 1.386, H29 1.083
C12: C11 1.386, C13 1.387, H30 1.079
C13: C12 1.387, N14 1.468, C17 1.384
N14: C13 1.468, O15 1.223, O16 1.223
O15: N14 1.223
O16: N14 1.223
C17: C13 1.384, C18 1.391, H31 1.078
C18: C10 1.394, C17 1.391, H32 1.079

Double bonds: C1=C2, C6=C7, N14=O15
Aromatic bonds: C10:C11, C10:C18, C11:C12, C12:C13, C13:C17, C17:C18

SMILES: C=C[C@H](OC/C=C\CCl)c1ccc([N+](=O)[O-])cc1